## Geometry of CN[C@H]1CN[C@H]2[C@@H](CCO)CCO[C@]2(OC(F)(F)F)[C@H]1C=O, C13H21F3N2O4, calculated (isolated molecules, Å, at the energy minimum)

43
CN[C@H]1CN[C@H]2[C@@H](CCO)CCO[C@]2(OC(F)(F)F)[C@H]1C=O C13H21F3N2O4
C 3.726 -1.800 1.863
N 3.521 -0.660 0.983
C 2.136 -0.286 0.822
C 2.057 1.071 0.111
N 0.751 1.228 -0.536
C -0.285 0.686 0.316
C -1.707 1.222 0.125
C -2.077 1.587 -1.323
C -2.155 3.081 -1.546
O -0.870 3.643 -1.278
C -2.669 0.188 0.752
C -1.988 -0.705 1.780
O -0.854 -1.435 1.264
C -0.231 -0.835 0.187
O -0.954 -1.151 -1.054
C -1.355 -2.408 -1.274
F -0.433 -3.326 -0.970
F -2.463 -2.734 -0.598
F -1.638 -2.525 -2.567
C 1.223 -1.314 0.083
C 1.738 -1.463 -1.331
O 2.799 -2.003 -1.557
H 3.249 -2.724 1.516
H 4.793 -1.987 1.959
H 3.336 -1.563 2.853
H 3.916 -0.870 0.074
H 1.724 -0.195 1.830
H 2.839 1.118 -0.650
H 2.266 1.854 0.848
H 0.558 2.193 -0.771
H -0.050 0.868 1.375
H -1.760 2.139 0.718
H -3.051 1.164 -1.574
H -1.357 1.160 -2.019
H -2.451 3.292 -2.576
H -2.900 3.522 -0.875
H -0.917 4.593 -1.396
H -3.101 -0.435 -0.027
H -3.496 0.695 1.251
H -1.649 -0.116 2.635
H -2.676 -1.466 2.142
H 1.308 -2.281 0.576
H 1.145 -1.021 -2.142

Rotational constants (GHz): 0.336, 0.271, 0.201